**Heats of reaction, computed (isolated molecules, 298.15 K, machine-learned potential, ±0.7 kcal/mol)**

reaction                                                                                                reaction enthalpy (kcal/mol)
COc1ncc(-c2ccccc2)cn1 + chlorine, ClCl -> COc1ncc(-c2cccc(Cl)c2)cn1 + hydrogen chloride, Cl             -29.2
COc1ncc(-c2ccccc2)cn1 + chlorine, ClCl -> ClCOc1ncc(-c2ccccc2)cn1 + hydrogen chloride, Cl               -29.1
COc1ncc(-c2ccccc2)cn1 + nitric acid, O[N+](=O)[O-] -> COc1ncc(-c2cccc([N+](=O)[O-])c2)cn1 + water, O    -29.9
COc1ncc(-c2ccccc2)cn1 + nitric acid, O[N+](=O)[O-] -> COc1ncc(-c2ccccc2[N+](=O)[O-])cn1 + water, O      -25.5
COc1ncc(-c2ccccc2)cn1 + chlorine, ClCl -> COc1ncc(-c2ccccc2Cl)cn1 + hydrogen chloride, Cl               -27.9
COc1ncc(C(C)(C)C)cn1 + nitric acid, O[N+](=O)[O-] -> COc1ncc(C(C)(C)C)c([N+](=O)[O-])n1 + water, O      -24.0
COc1ncc(C(C)(C)C)cn1 + chlorine, ClCl -> CC(C)(C)c1cnc(OCCl)nc1 + hydrogen chloride, Cl                 -29.3
COc1ncc(C(C)(C)C)cn1 + chlorine, ClCl -> COc1ncc(C(C)(C)CCl)cn1 + hydrogen chloride, Cl                 -28.4
COc1ncc(C(C)(C)C)cn1 + chlorine, ClCl -> COc1ncc(C(C)(C)C)c(Cl)n1 + hydrogen chloride, Cl               -28.5
COc1ncc(C(C)(C)C)cn1 + methane, C -> ethane, CC + COc1ncc(C(C)C)cn1                                     3.9
COc1ncc(C(C)=O)cn1 + chlorine, ClCl -> COc1ncc(C(C)=O)c(Cl)n1 + hydrogen chloride, Cl                   -27.4
COc1ncc(C(C)=O)cn1 + hydrogen cyanide, C#N -> COc1ncc(C(C)(O)C#N)cn1                                    -5.8
COc1ncc(C(C)=O)cn1 + chlorine, ClCl -> COc1ncc(C(=O)CCl)cn1 + hydrogen chloride, Cl                     -23.9
COc1ncc(C(C)=O)cn1 + methane, C -> ethane, CC + COc1ncc(C=O)cn1                                         9.4
COc1ncc(C(C)=O)cn1 + water, O -> COc1ncc(C(C)(O)O)cn1                                                   -3.0
COc1ncc(C(C)=O)cn1 + hydroxylamine, NO -> COc1ncc(C(C)=NO)cn1 + water, O                                -10.0
COc1ncc(C(C)=O)cn1 + nitric acid, O[N+](=O)[O-] -> COc1ncc(C(C)=O)c([N+](=O)[O-])n1 + water, O          -22.6
COc1ncc(C(C)=O)cn1 + hydrogen, [H][H] -> COc1ncc(C(C)O)cn1                                              -11.9
COc1ncc(C2CC2)cn1 + hydrogen, [H][H] -> CCCc1cnc(OC)nc1                                                 -36.2
COc1ncc(C2CC2)cn1 + chlorine, ClCl -> ClCOc1ncc(C2CC2)cn1 + hydrogen chloride, Cl                       -29.3
COc1ncc(C2CC2)cn1 + nitric acid, O[N+](=O)[O-] -> COc1ncc(C2CC2)c([N+](=O)[O-])n1 + water, O            -26.6
COc1ncc(C2CC2)cn1 + hydrogen, [H][H] -> COc1ncc(C(C)C)cn1                                               -37.0
COc1ncc(C2CC2)cn1 + chlorine, ClCl -> COc1ncc(C2CC2)c(Cl)n1 + hydrogen chloride, Cl                     -31.2
COc1ncc(C2CC2)cn1 + chlorine, ClCl -> COc1ncc(C2(Cl)CC2)cn1 + hydrogen chloride, Cl                     -28.3
COc1ncc(CO)cn1 + chlorine, ClCl -> COc1ncc(C(O)Cl)cn1 + hydrogen chloride, Cl                           -32.4
COc1ncc(CO)cn1 + chlorine, ClCl -> OCc1cnc(OCCl)nc1 + hydrogen chloride, Cl                             -28.8
COc1ncc(CO)cn1 + nitric acid, O[N+](=O)[O-] -> COc1ncc(CO)c([N+](=O)[O-])n1 + water, O                  -27.9
COc1ncc(CO)cn1 -> COc1ncc(C=O)cn1 + hydrogen, [H][H]                                                    14.4
COc1ncc(CO)cn1 + chlorine, ClCl -> COc1ncc(CO)c(Cl)n1 + hydrogen chloride, Cl                           -31.5
COc1ncc(CO)cn1 + methane, C -> methanol, CO + COc1ncc(C)cn1                                             4.3
COc1ncc(Cl)cn1 + chlorine, ClCl -> COc1ncc(Cl)c(Cl)n1 + hydrogen chloride, Cl                           -29.3
COc1ncc(Cl)cn1 + chlorine, ClCl -> ClCOc1ncc(Cl)cn1 + hydrogen chloride, Cl                             -28.7
COc1ncc(Cl)cn1 + nitric acid, O[N+](=O)[O-] -> COc1ncc(Cl)c([N+](=O)[O-])n1 + water, O                  -22.2
COc1ncc(N(C)C)cn1 + chlorine, ClCl -> COc1ncc(N(C)CCl)cn1 + hydrogen chloride, Cl                       -33.0
COc1ncc(N(C)C)cn1 + chlorine, ClCl -> CN(C)c1cnc(OCCl)nc1 + hydrogen chloride, Cl                       -29.8
COc1ncc(N(C)C)cn1 + nitric acid, O[N+](=O)[O-] -> COc1ncc(N(C)C)c([N+](=O)[O-])n1 + water, O            -24.9
COc1ncc(N(C)C)cn1 + chlorine, ClCl -> COc1ncc(N(C)C)c(Cl)n1 + hydrogen chloride, Cl                     -30.2
COc1ncc(NC(C)=O)cn1 + water, O -> acetic acid, CC(=O)O + COc1ncc(N)cn1                                  1.9
COc1ncc(NC(C)=O)cn1 + chlorine, ClCl -> COc1ncc(NC(=O)CCl)cn1 + hydrogen chloride, Cl                   -26.8
COc1ncc(NC(C)=O)cn1 + methane, C -> ethane, CC + COc1ncc(NC=O)cn1                                       8.9
COc1ncc(NC(C)=O)cn1 + chlorine, ClCl -> COc1ncc(NC(C)=O)c(Cl)n1 + hydrogen chloride, Cl                 -32.4
COc1ncc(NC(C)=O)cn1 + nitric acid, O[N+](=O)[O-] -> COc1ncc(NC(C)=O)c([N+](=O)[O-])n1 + water, O        -28.1
COc1ncc(NC(C)=O)cn1 + chlorine, ClCl -> CC(=O)Nc1cnc(OCCl)nc1 + hydrogen chloride, Cl                   -29.1
COc1ncc(O)cn1 + chlorine, ClCl -> COc1ncc(O)c(Cl)n1 + hydrogen chloride, Cl                             -32.7
COc1ncc(O)cn1 + nitric acid, O[N+](=O)[O-] -> COc1ncc(O)c([N+](=O)[O-])n1 + water, O                    -31.5
COc1ncc(O)cn1 + chlorine, ClCl -> Oc1cnc(OCCl)nc1 + hydrogen chloride, Cl                               -29.3
COc1ncc(OC(C)=O)cn1 + chlorine, ClCl -> COc1ncc(OC(=O)CCl)cn1 + hydrogen chloride, Cl                   -22.2
COc1ncc(OC(C)=O)cn1 + water, O -> acetic acid, CC(=O)O + COc1ncc(O)cn1                                  -1.1
COc1ncc(OC(C)=O)cn1 + chlorine, ClCl -> CC(=O)Oc1cnc(OCCl)nc1 + hydrogen chloride, Cl                   -29.1
COc1ncc(OC(C)=O)cn1 + chlorine, ClCl -> COc1ncc(OC(C)=O)c(Cl)n1 + hydrogen chloride, Cl                 -30.4
COc1ncc(OC(C)=O)cn1 + methane, C -> ethane, CC + COc1ncc(OC=O)cn1                                       10.5
COc1ncc(OC(C)=O)cn1 + nitric acid, O[N+](=O)[O-] -> COc1ncc(OC(C)=O)c([N+](=O)[O-])n1 + water, O        -24.9
COc1ncc(S(C)(=O)=O)cn1 + chlorine, ClCl -> CS(=O)(=O)c1cnc(OCCl)nc1 + hydrogen chloride, Cl             -28.3
COc1ncc(S(C)(=O)=O)cn1 + nitric acid, O[N+](=O)[O-] -> COc1ncc(S(C)(=O)=O)c([N+](=O)[O-])n1 + water, O  -22.3
COc1ncc(S(C)(=O)=O)cn1 + chlorine, ClCl -> COc1ncc(S(C)(=O)=O)c(Cl)n1 + hydrogen chloride, Cl           -28.1
COc1ncc(S(C)(=O)=O)cn1 + chlorine, ClCl -> COc1ncc(S(=O)(=O)CCl)cn1 + hydrogen chloride, Cl             -23.2
COc1ncc(S)cn1 + chlorine, ClCl -> COc1ncc(S)c(Cl)n1 + hydrogen chloride, Cl                             -30.3
COc1ncc(S)cn1 + nitric acid, O[N+](=O)[O-] -> COc1ncc(S)c([N+](=O)[O-])n1 + water, O                    -25.1
COc1ncc(S)cn1 + chlorine, ClCl -> Sc1cnc(OCCl)nc1 + hydrogen chloride, Cl                               -28.7